Relaxed molecules: computed positions (Å); atoms in no particular order

27
C14H11NO
H -2.438 -3.859 0.723
H 0.724 0.435 1.131
H 1.302 2.107 2.777
H -0.294 -3.297 -0.415
C -2.750 -0.479 0.576
C -0.982 -2.520 -0.116
C -3.064 -1.810 0.853
H 2.953 2.373 0.202
C 2.322 2.107 -2.336
C 1.380 0.351 -0.854
H 2.641 0.050 -2.588
C 0.636 -0.919 -1.099
C -4.307 -2.128 1.496
H 2.686 3.289 2.454
C 2.056 2.486 2.100
C 1.371 0.889 0.389
C -2.179 -2.834 0.506
C -0.648 -1.190 -0.374
C -1.539 -0.173 -0.030
H 2.913 2.384 -3.197
N -5.310 -2.382 2.016
H -3.450 0.302 0.834
C 2.196 1.980 0.867
H 1.826 2.901 -1.795
H -1.295 0.856 -0.252
C 2.189 0.826 -1.984
O 1.065 -1.743 -1.884

Bonds of each atom but hydrogen, with their lengths:
C5: C7 1.395, C19 1.388, H22 1.080
C6: H4 1.080, C17 1.385, C18 1.395
C7: C5 1.395, C13 1.435, C17 1.397
C9: H20 1.080, H24 1.081, C26 1.335
C10: C12 1.492, C16 1.354, C26 1.469
C12: C10 1.492, C18 1.499, O27 1.216
C13: C7 1.435, N21 1.158
C15: H3 1.082, H14 1.080, C23 1.340
C16: H2 1.084, C10 1.354, C23 1.449
C17: H1 1.079, C6 1.385, C7 1.397
C18: C6 1.395, C12 1.499, C19 1.395
C19: C5 1.388, C18 1.395, H25 1.081
N21: C13 1.158
C23: H8 1.082, C15 1.340, C16 1.449
C26: C9 1.335, C10 1.469, H11 1.082
O27: C12 1.216

Double bonds: C9=C26, C10=C16, C12=O27, C15=C23
Triple bond: C13#N21
Aromatic bonds: C5:C7, C5:C19, C6:C17, C6:C18, C7:C17, C18:C19

SMILES: C=C/C=C(\C=C)C(=O)c1ccc(C#N)cc1

Atoms in the order of the SMILES: C15, C23, C16, C10, C26, C9, C12, O27, C18, C19, C5, C7, C13, N21, C17, C6

29
C11H13F3N2
C -0.721 1.200 0.607
H 3.307 0.245 -0.643
C 3.756 -1.632 0.182
H 3.404 -2.530 0.668
N 5.160 -1.549 0.067
C 2.920 -0.641 -0.152
C 0.990 -1.760 0.751
H -2.049 2.308 1.877
H 1.498 -1.960 1.694
N 1.547 -0.570 0.145
C -2.961 0.704 -0.965
H 1.091 -2.643 0.104
C -3.073 1.467 0.188
H 0.620 -0.871 -1.741
H 5.457 -0.777 -0.511
C -1.722 0.188 -1.327
C 0.755 -0.090 -0.977
F -4.883 1.339 1.685
H 1.314 0.720 -1.449
H -1.635 -0.414 -2.222
H 0.155 1.376 1.216
C -4.401 2.006 0.625
H 5.565 -2.402 -0.287
F -5.323 1.928 -0.338
F -4.317 3.292 0.992
H -0.066 -1.597 0.956
C -1.953 1.714 0.979
C -0.594 0.433 -0.552
H -3.833 0.511 -1.572

Bonds of each atom but hydrogen, with their lengths:
C1: H21 1.081, C27 1.386, C28 1.396
C3: H4 1.080, N5 1.411, C6 1.339
N5: C3 1.411, H15 1.009, H23 1.008
C6: H2 1.084, C3 1.339, N10 1.407
C7: H9 1.090, N10 1.447, H12 1.099, H26 1.088
N10: C6 1.407, C7 1.447, C17 1.455
C11: C13 1.387, C16 1.390, H29 1.080
C13: C11 1.387, C22 1.498, C27 1.393
C16: C11 1.390, H20 1.082, C28 1.390
C17: N10 1.455, H14 1.101, H19 1.091, C28 1.508
F18: C22 1.342
C22: C13 1.498, F18 1.342, F24 1.335, F25 1.340
F24: C22 1.335
F25: C22 1.340
C27: C1 1.386, H8 1.081, C13 1.393
C28: C1 1.396, C16 1.390, C17 1.508

Double bond: C3=C6
Aromatic bonds: C1:C27, C1:C28, C11:C13, C11:C16, C13:C27, C16:C28

SMILES: CN(/C=C/N)Cc1ccc(C(F)(F)F)cc1

Atoms in the order of the SMILES: C7, N10, C6, C3, N5, C17, C28, C1, C27, C13, C22, F24, F18, F25, C11, C16

18
C8H8ClN
C 0.126 0.087 -0.274
H -1.760 1.025 -0.163
C -1.062 0.344 0.313
Cl 4.251 0.484 -1.381
C 0.526 0.691 -1.525
H 1.860 1.014 -3.104
C -1.458 -0.257 1.561
N -3.323 -1.126 4.385
H 3.036 -1.134 -2.552
C 2.762 -0.449 -1.755
C -2.644 -0.016 2.153
C -3.010 -0.632 3.385
H 0.805 -0.594 0.223
H -0.761 -0.938 2.035
H 2.518 -1.015 -0.866
H -3.366 0.657 1.711
H -0.180 1.388 -1.961
C 1.678 0.474 -2.183

Bonds of each atom but hydrogen, with their lengths:
C1: C3 1.350, C5 1.446, H13 1.083
C3: C1 1.350, H2 1.085, C7 1.441
Cl4: C10 1.797
C5: C1 1.446, H17 1.084, C18 1.344
C7: C3 1.441, C11 1.347, H14 1.084
N8: C12 1.158
C10: Cl4 1.797, H9 1.086, H15 1.082, C18 1.487
C11: C7 1.347, C12 1.425, H16 1.081
C12: N8 1.158, C11 1.425
C18: C5 1.344, H6 1.083, C10 1.487

Double bonds: C1=C3, C5=C18, C7=C11
Triple bond: N8#C12

SMILES: N#C/C=C/C=C/C=C\CCl

Atoms in the order of the SMILES: N8, C12, C11, C7, C3, C1, C5, C18, C10, Cl4